Tautomeric equilibria (calculated, isolated molecules, 298.15 K, machine-learned potential, ±2 kJ/mol):

tautomer A: tautomer B | ΔH (A to B) (kJ/mol) | ΔG (A to B) (kJ/mol) | B at equilibrium (%)
N#Cc1ccc(CC(=O)CO)cc1: N#Cc1ccc(C=C(O)CO)cc1 | 29 | 31 | <1
N#Cc1ccc(CC(=O)CO)cc1: N#Cc1ccc(CC(O)=CO)cc1 | 36 | 36 | <1
N#Cc1ccc(CC(=O)CO)cc1: N#Cc1ccc(CC(O)C=O)cc1 | 12 | 14 | <1
NC(=O)CC(=O)CC(F)(F)F: N=C(O)CC(=O)CC(F)(F)F | 54 | 55 | <1
NC(=O)CC(=O)CC(F)(F)F: NC(O)=CC(O)=CC(F)(F)F | 100 | 102 | <1
NC(=O)CC(=O)CC(F)(F)F: N=C(O)C=C(O)CC(F)(F)F | 47 | 51 | <1
NC(=O)CC(=O)CC(F)(F)F: NC(O)=CC(=O)CC(F)(F)F | 6 | 9 | 3
NC(=O)CC(=O)CC1CCC1: NC(O)=CC(O)=CC1CCC1 | 115 | 116 | <1
NC(=O)CC(=O)CC1CCC1: N=C(O)CC(O)=CC1CCC1 | 96 | 96 | <1
NC(=O)CC(=O)CC1CCC1: NC(O)=CC(=O)CC1CCC1 | 16 | 18 | <1
NC(=O)CC(=O)CC1CCC1: N=C(O)CC(=O)CC1CCC1 | 56 | 55 | <1
NC(=O)CC(=O)CCc1ccccc1: N=C(O)CC(=O)CCc1ccccc1 | 56 | 58 | <1
NC(=O)CC(=O)CCc1ccccc1: N=C(O)C=C(O)CCc1ccccc1 | 56 | 59 | <1
NC(=O)CC(=O)CCc1ccccc1: NC(O)=CC(O)=CCc1ccccc1 | 114 | 114 | <1
NC(=O)CC(=O)CCc1ccccc1: N=C(O)CC(O)=CCc1ccccc1 | 96 | 95 | <1
NC(=O)CC(=O)COS(=O)(=O)O: NC(O)=CC(=O)COS(=O)(=O)O | 19 | 18 | <1
NC(=O)CC(=O)COS(=O)(=O)O: N=C(O)C=C(O)COS(=O)(=O)O | 84 | 79 | <1
NC(=O)CC(=O)COS(=O)(=O)O: N=C(O)CC(O)=COS(=O)(=O)O | 115 | 112 | <1
NC(=O)CC(=O)COS(=O)(=O)O: N=C(O)CC(=O)COS(=O)(=O)O | 68 | 65 | <1
NC(=O)CC(=O)CS: NC(=O)CC(O)C=S | 52 | 55 | <1
NC(=O)CC(=O)CS: NC(=O)CC(O)=CS | 26 | 26 | <1
NC(=O)CC(=O)CS: NC(=O)C=C(O)CS | -6 | -5 | 86
NC(=O)CC(=O)CS: NC(O)=CC(=O)CS | 19 | 20 | <1
NC(=O)CC(=O)C[N+](=O)[O-]: NC(O)=CC(O)=C[N+](=O)[O-] | 35 | 42 | <1
NC(=O)CC(=O)C[N+](=O)[O-]: NC(O)=CC(=O)C[N+](=O)[O-] | 1 | 3 | 22
NC(=O)CC(=O)C[N+](=O)[O-]: NC(=O)C=C(O)C=[N+]([O-])O | 17 | 20 | <1
NC(=O)CC(=O)C[N+](=O)[O-]: NC(=O)CC(O)=C[N+](=O)[O-] | -3 | 1 | 36
NC(=O)CC(=O)Cc1ccc(N)cc1: NC(O)=CC(=O)Cc1ccc(N)cc1 | 14 | 17 | <1
NC(=O)CC(=O)Cc1ccc(N)cc1: NC(O)=CC(O)=Cc1ccc(N)cc1 | 99 | 100 | <1
NC(=O)CC(=O)Cc1ccc(N)cc1: N=C(O)C=C(O)Cc1ccc(N)cc1 | 66 | 68 | <1
NC(=O)CC(=O)Cc1ccc(N)cc1: N=C(O)CC(=O)Cc1ccc(N)cc1 | 56 | 55 | <1